# Enthalpies of homolysis (calculated, gas phase, 298.15 K, ±0.6 kcal/mol)

## C=C(COC=COC(C)=O)S(C)=O

| bond | radicals formed | enthalpy of homolysis (kcal/mol) |
| --- | --- | --- |
| C-C | C=[C]S(C)=O + [CH2]OC=COC(C)=O | 97.5 |
| C-O | [CH2]C(=C)S(C)=O + CC(=O)OC=C[O] | 45.6 |
| C-O | C=C(C[O])S(C)=O + [CH]=COC(C)=O | 100.6 |
| C-O | [CH]=COCC(=C)S(C)=O + CC([O])=O | 98.2 |
| C-O | C=C(COC=C[O])S(C)=O + C[C]=O | 69.0 |
| C-C | C=C(COC=CO[C]=O)S(C)=O + [CH3] | 96.1 |
| C-S | C=[C]COC=COC(C)=O + C[S]=O | 64.9 |
| C-S | C=C(COC=COC(C)=O)[S]=O + [CH3] | 52.2 |
| C-H | [CH]=C(COC=COC(C)=O)S(C)=O + [H] | 110.7 |
| C-H | C=C([CH]OC=COC(C)=O)S(C)=O + [H] | 84.7 |
| C-H | C=C(CO[C]=COC(C)=O)S(C)=O + [H] | 108.4 |
| C-H | C=C(COC=[C]OC(C)=O)S(C)=O + [H] | 113.8 |
| C-H | [CH2]C(=O)OC=COCC(=C)S(C)=O + [H] | 98.3 |
| C-H | [CH2]S(=O)C(=C)COC=COC(C)=O + [H] | 102.2 |

## C=C(COC=COC(C)=O)SC

| bond | radicals formed | enthalpy of homolysis (kcal/mol) |
| --- | --- | --- |
| C-C | C=[C]SC + [CH2]OC=COC(C)=O | 90.7 |
| C-O | [CH2]C(=C)SC + CC(=O)OC=C[O] | 44.8 |
| C-O | C=C(C[O])SC + [CH]=COC(C)=O | 99.5 |
| C-O | [CH]=COCC(=C)SC + CC([O])=O | 97.5 |
| C-O | C=C(COC=C[O])SC + C[C]=O | 67.9 |
| C-C | C=C(COC=CO[C]=O)SC + [CH3] | 95.7 |
| C-S | C=[C]COC=COC(C)=O + C[S] | 84.2 |
| C-S | C=C([S])COC=COC(C)=O + [CH3] | 66.4 |
| C-H | [CH]=C(COC=COC(C)=O)SC + [H] | 110.1 |
| C-H | C=C([CH]OC=COC(C)=O)SC + [H] | 84.9 |
| C-H | C=C(CO[C]=COC(C)=O)SC + [H] | 108.3 |
| C-H | C=C(COC=[C]OC(C)=O)SC + [H] | 112.8 |
| C-H | [CH2]C(=O)OC=COCC(=C)SC + [H] | 96.6 |
| C-H | [CH2]SC(=C)COC=COC(C)=O + [H] | 94.7 |

## C=C(COC=COC(C)=O)c1ccncc1

| bond | radicals formed | enthalpy of homolysis (kcal/mol) |
| --- | --- | --- |
| C-C | C=[C]c1ccncc1 + [CH2]OC=COC(C)=O | 91.1 |
| C-O | [CH2]C(=C)c1ccncc1 + CC(=O)OC=C[O] | 44.8 |
| C-O | C=C(C[O])c1ccncc1 + [CH]=COC(C)=O | 100.4 |
| C-O | [CH]=COCC(=C)c1ccncc1 + CC([O])=O | 97.9 |
| C-O | C=C(COC=C[O])c1ccncc1 + C[C]=O | 67.6 |
| C-C | C=C(COC=CO[C]=O)c1ccncc1 + [CH3] | 96.2 |
| C-C | C=[C]COC=COC(C)=O + [c]1ccncc1 | 114.8 |
| C-H | [CH]=C(COC=COC(C)=O)c1ccncc1 + [H] | 111.0 |
| C-H | C=C([CH]OC=COC(C)=O)c1ccncc1 + [H] | 82.6 |
| C-H | C=C(CO[C]=COC(C)=O)c1ccncc1 + [H] | 109.7 |
| C-H | C=C(COC=[C]OC(C)=O)c1ccncc1 + [H] | 112.9 |
| C-H | [CH2]C(=O)OC=COCC(=C)c1ccncc1 + [H] | 98.0 |
| C-H | C=C(COC=COC(C)=O)c1[c]cncc1 + [H] | 112.2 |
| C-H | C=C(COC=COC(C)=O)c1c[c]ncc1 + [H] | 107.4 |